Conformers (computed, isolated molecules, atoms numbered as in the SMILES, hydrogens last, ±0.1 kcal/mol)

NC[C@@H]1NCCC[C@@H]2CC[C@H](F)C[C@H]21

| conformer | shape | ΔE (kcal/mol) |
| --- | --- | --- |
| 1 | H15-N1-C2-C3 -69°; N1-C2-C3-N4 -53°; C7 on C8 equatorial; F12 on C11 axial; C3 on C14 equatorial; hydrogen bond N4-H···N1 2.19 Å | 0.00 |
| 2 | H15-N1-C2-C3 170°; N1-C2-C3-N4 -62°; C7 on C8 equatorial; F12 on C11 axial; C3 on C14 equatorial | 0.56 |
| 3 | H15-N1-C2-C3 44°; N1-C2-C3-N4 -57°; C7 on C8 equatorial; F12 on C11 axial; C3 on C14 equatorial | 0.83 |
| 4 | H15-N1-C2-C3 65°; N1-C2-C3-N4 65°; C7 on C8 equatorial; F12 on C11 axial; C3 on C14 equatorial | 1.27 |
| 5 | H15-N1-C2-C3 179°; N1-C2-C3-N4 -160°; C7 on C8 equatorial; F12 on C11 axial; C3 on C14 equatorial | 2.39 |

C/N=N/Cc1ccco1

| conformer | shape | ΔE (kcal/mol) |
| --- | --- | --- |
| 1 | N2-N3-C4-C5 -120°; N3-C4-C5-C6 -105° | 0.00 |
| 2 | N2-N3-C4-C5 123°; N3-C4-C5-C6 -100° | 0.17 |
| 3 | N2-N3-C4-C5 129°; N3-C4-C5-C6 4° | 0.75 |
| 4 | N2-N3-C4-C5 -114°; N3-C4-C5-C6 40° | 0.86 |

17
C/N=N/Cc1ccco1 conformer 1, 0.00 kcal/mol
C -0.8364 2.8334 -1.6424
N -0.3704 1.4523 -1.7251
N 0.4037 1.1598 -0.8037
C 0.8629 -0.2392 -0.8918
C 0.4632 -0.9820 0.3262
C 1.1395 -1.4203 1.4173
C 0.1736 -2.0530 2.2640
C -1.0126 -1.9444 1.6196
O -0.8589 -1.2949 0.4360
H -0.3995 3.3545 -0.7920
H -1.9220 2.8125 -1.5670
H -0.5776 3.3287 -2.5763
H 1.9507 -0.2132 -0.9379
H 0.4607 -0.7045 -1.7928
H 2.1940 -1.3049 1.5955
H 0.3403 -2.5219 3.2170
H -2.0112 -2.2629 1.8534

17
C/N=N/Cc1ccco1 conformer 2, 0.17 kcal/mol
C -0.0504 3.3329 -0.5806
N -0.8199 2.1255 -0.2926
N -0.2228 1.3584 0.4743
C -1.0025 0.1361 0.7503
C -0.2131 -1.0617 0.3778
C -0.2332 -1.8776 -0.7067
C 0.8101 -2.8380 -0.5076
C 1.3805 -2.5255 0.6806
O 0.7704 -1.4468 1.2376
H 0.9159 3.3204 -0.0796
H -0.6407 4.1900 -0.2614
H 0.0730 3.3979 -1.6601
H -1.9415 0.1585 0.1978
H -1.2001 0.1272 1.8224
H -0.9081 -1.8009 -1.5406
H 1.0934 -3.6464 -1.1568
H 2.1891 -2.9500 1.2452

17
C/N=N/Cc1ccco1 conformer 3, 0.75 kcal/mol
C 2.4931 1.0940 2.0548
N 2.1232 0.2216 0.9445
N 1.2095 0.6957 0.2554
C 0.8484 -0.1829 -0.8602
C -0.6237 -0.3961 -0.8529
C -1.6359 0.0898 -0.0946
C -2.8362 -0.5085 -0.6045
C -2.4537 -1.3061 -1.6276
O -1.1019 -1.2518 -1.7966
H 2.3796 0.5239 2.9749
H 1.8824 1.9951 2.0780
H 3.5470 1.3434 1.9474
H 1.3891 -1.1287 -0.7985
H 1.1406 0.3324 -1.7782
H -1.5366 0.7890 0.7154
H -3.8413 -0.3615 -0.2530
H -2.9835 -1.9494 -2.3044

17
C/N=N/Cc1ccco1 conformer 4, 0.86 kcal/mol
C 1.6968 0.2247 2.8656
N 1.1686 -0.6213 1.7989
N 0.0198 -0.2968 1.4655
C -0.4999 -1.1469 0.3863
C -0.6721 -0.3251 -0.8414
C 0.0728 0.6525 -1.4147
C -0.6236 1.0405 -2.6050
C -1.7332 0.2670 -2.6585
O -1.7844 -0.5712 -1.5874
H 0.9752 0.9798 3.1726
H 2.6115 0.6882 2.5002
H 1.9635 -0.4204 3.7007
H 0.1708 -1.9923 0.2217
H -1.4780 -1.5094 0.7004
H 0.9984 1.0469 -1.0350
H -0.3368 1.7925 -3.3179
H -2.5493 0.1912 -3.3520